Electron affinities of radicals (computed, gas phase, 298.15 K, ±0.5 kcal/mol)

radical: anion; electron affinity (kcal/mol)
[C]#CCC(O)CC#C: [C-]#CCC(O)CC#C; 76.6
C#CCC([O])CC#C: C#CCC([O-])CC#C; 56.5
[C]#CCC(O)CC#N: [C-]#CCC(O)CC#N; 84.4
C#CCC([O])CC#N: C#CCC([O-])CC#N; 65.9
C#CCC(O)[CH]C#N: C#CCC(O)[CH-]C#N; 46.5
[C]#CCC(O)CC(=O)O: [C-]#CCC(O)CC(=O)O; 85.5
C#CCC(O)[CH]C(=O)O: C#CCC(O)[CH-]C(=O)O; 52.3
C#CCC(O)CC([O])=O: C#CCC(O)CC(=O)[O-]; 91.9
[C]#CCC(O)CN: [C-]#CCC(O)CN; 75.4
C#CCC([O])CN: C#CCC([O-])CN; 54.8
C#CCC(O)C[NH]: C#CCC(O)C[NH-]; 34.0
[C]#CCC(O)COC: [C-]#CCC(O)COC; 75.2
C#CCC([O])COC: C#CCC([O-])COC; 51.1
[C]#CCC(O)CS: [C-]#CCC(O)CS; 79.2
C#CCC(O)C[S]: C#CCC(O)C[S-]; 59.8
[C]#CCC(O)C[N+](=O)[O-]: [C-]#CCC(O)C[N+](=O)[O-]; 83.7
C#CCC([O])C[N+](=O)[O-]: C#CCC([O-])C[N+](=O)[O-]; 68.1
[C]#CCC(O)O: [C-]#CCC(O)O; 81.1
C#CCC([O])O: C#CCC([O-])O; 61.4
[C]#CCC(O)S: [C-]#CCC(O)S; 81.9
C#CCC(O)[S]: C#CCC(O)[S-]; 61.1
[C]#CCC(O)[SiH3]: [C-]#CCC(O)[SiH3]; 77.7
C#CCC([O])[SiH3]: C#CCC([O-])[SiH3]; 49.1
[C]#CCCC(O)CC: [C-]#CCCC(O)CC; 76.3
C#CCCC([O])CC: C#CCCC([O-])CC; 51.6
[C]#CCCC(O)CO: [C-]#CCCC(O)CO; 80.0
C#CCCC([O])CO: C#CCCC([O-])CO; 61.1
C#CCCC(O)C[O]: C#CCCC(O)C[O-]; 59.1